Calculated conformers (isolated molecules, atoms numbered as in the SMILES, hydrogens last, from a machine-learned potential, ±0.1 kcal/mol):

**O=C(Oc1ccccc1)c1oc(/N=N\c2cnccn2)nc1Cl**

{"conformer": "1", "shape": "O1-C2-O3-C4 1°; C2-O3-C4-C5 -122°; O1-C2-C10-O11 179°; O11-C12-N13-N14 137°; N13-N14-C15-C16 142°", "delta_e_kcal_per_mol": 0.00}
{"conformer": "2", "shape": "O1-C2-O3-C4 1°; C2-O3-C4-C5 131°; O1-C2-C10-O11 3°; O11-C12-N13-N14 137°; N13-N14-C15-C16 142°", "delta_e_kcal_per_mol": 0.12}
{"conformer": "3", "shape": "O1-C2-O3-C4 0°; C2-O3-C4-C5 122°; O1-C2-C10-O11 0°; O11-C12-N13-N14 -51°; N13-N14-C15-C16 150°", "delta_e_kcal_per_mol": 0.78}

**C[C@@H]1S[C@@H](C(=O)O)CC[C@@H](C(F)(F)F)[C@@H]1[Si](C)(C)C**

{"conformer": "1", "shape": "S3-C4-C5-O6 91°; C4-C5-O7-H25 178°; C9-C10-C11-F12 61°; C10-C15-Si16-C17 9°", "delta_e_kcal_per_mol": 0.00}
{"conformer": "2", "shape": "S3-C4-C5-O6 87°; C4-C5-O7-H25 177°; C9-C10-C11-F12 -176°; C10-C15-Si16-C17 -52°", "delta_e_kcal_per_mol": 0.75}
{"conformer": "3", "shape": "S3-C4-C5-O6 89°; C4-C5-O7-H25 177°; C9-C10-C11-F12 63°; C10-C15-Si16-C17 -55°", "delta_e_kcal_per_mol": 0.78}
{"conformer": "4", "shape": "S3-C4-C5-O6 115°; C4-C5-O7-H25 178°; C9-C10-C11-F12 -170°; C10-C15-Si16-C17 -161°", "delta_e_kcal_per_mol": 2.27}
{"conformer": "5", "shape": "S3-C4-C5-O6 115°; C4-C5-O7-H25 178°; C9-C10-C11-F12 -61°; C10-C15-Si16-C17 -139°", "delta_e_kcal_per_mol": 2.31}